Heats of reaction, computed (isolated molecules, 298.15 K, ±0.03 eV):

reaction	type	reaction enthalpy (eV)	Gibbs energy of reaction (eV)
CSCC(O)COC(C)=O + OO -> CC(=O)OCC(O)CS(C)=O + O	oxidation of the sulfur atom with hydrogen peroxide	-2.318	-2.230
CSCC(O)COC(C)=O + ClCl -> CSCC(O)(Cl)COC(C)=O + Cl	chlorination of a saturated carbon	-1.488	-1.425
CSCC(O)COC(C)=O + C -> CC(=O)OCCO + CCSC	exchange of groups with methane	0.305	0.200
CSCC(O)COC(C)=O + C -> CC + CSCC(O)COC=O	exchange of groups with methane	0.450	0.439
CSCC(O)COC(C)=O + ClCl -> CSCC(O)C(Cl)OC(C)=O + Cl	chlorination of a saturated carbon	-1.221	-1.198
CSCC(O)COC(C)=O -> CSCC(=O)COC(C)=O + [H][H]	loss of hydrogen from the alcohol	0.714	0.336
CSCC(O)COC(C)=O -> CSC=CCOC(C)=O + O	loss of water	0.492	-0.020
CSCC(O)COC(C)=O + O -> CC(=O)O + CSCC(O)CO	hydrolysis of the C(=O)-O bond	0.069	0.019
CSCC(O)COP(=O)(O)O -> CSCC=COP(=O)(O)O + O	loss of water	0.591	0.028
CSCC(O)COP(=O)(O)O + O -> CSCC(O)CO + O=P(O)(O)O	hydrolysis of the phosphate	0.179	0.067
CSCC(O)COP(=O)(O)O + OO -> CS(=O)CC(O)COP(=O)(O)O + O	oxidation of the sulfur atom with hydrogen peroxide	-2.374	-2.287
CSCC(O)COP(=O)(O)O + ClCl -> CSC(Cl)C(O)COP(=O)(O)O + Cl	chlorination of a saturated carbon	-1.141	-1.125
CSCC(O)COP(=O)(O)O + C -> CC(O)COP(=O)(O)O + CSC	exchange of groups with methane	0.128	0.033
CSCC(O)COP(=O)(O)O -> CSC=CCOP(=O)(O)O + O	loss of water	0.677	0.089
CSCC(O)COP(=O)(O)O -> CSCC(=O)COP(=O)(O)O + [H][H]	loss of hydrogen from the alcohol	0.716	0.323
CSCC(O)COP(=O)(O)O + ClCl -> CSCC(O)(Cl)COP(=O)(O)O + Cl	chlorination of a saturated carbon	-1.397	-1.376
CSCC(O)CP(=O)(O)O + ClCl -> CSC(Cl)C(O)CP(=O)(O)O + Cl	chlorination of a saturated carbon	-1.250	-1.201
CSCC(O)CP(=O)(O)O + OO -> CS(=O)CC(O)CP(=O)(O)O + O	oxidation of the sulfur atom with hydrogen peroxide	-2.341	-2.233
CSCC(O)CP(=O)(O)O -> CSC=CCP(=O)(O)O + O	loss of water	0.647	0.089
CSCC(O)CP(=O)(O)O + C -> CP(=O)(O)O + CSCC(C)O	exchange of groups with methane	0.159	-0.007
CSCC(O)CP(=O)(O)O -> CSCC=CP(=O)(O)O + O	loss of water	0.683	0.140
CSCC(O)CP(=O)(O)O + ClCl -> CSCC(O)(Cl)CP(=O)(O)O + Cl	chlorination of a saturated carbon	-1.469	-1.418
CSCC(O)CP(=O)(O)O + C -> CCSC + O=P(O)(O)CCO	exchange of groups with methane	0.414	0.289
CSCC(O)CP(=O)(O)O -> CSCC(=O)CP(=O)(O)O + [H][H]	loss of hydrogen from the alcohol	0.715	0.319
CSCC(O)CS + C -> CS + CSCC(C)O	exchange of groups with methane	0.159	0.068
CSCC(O)CS -> CSCC=CS + O	loss of water	0.483	-0.029
CSCC(O)CS + OO -> CS(=O)CC(O)CS + O	oxidation of the sulfur atom with hydrogen peroxide	-2.333	-2.238
CSCC(O)CS -> CSCC(=O)CS + [H][H]	loss of hydrogen from the alcohol	0.702	0.309
CSCC(O)CS -> CSC=CCS + O	loss of water	0.510	-0.002
CSCC(O)CS + C -> CC(O)CS + CSC	exchange of groups with methane	0.153	0.082
CSCC(O)CS + ClCl -> OC(CS)CSCCl + Cl	chlorination of a saturated carbon	-1.169	-1.129
CSCC(O)CS + ClCl -> CSCC(O)(Cl)CS + Cl	chlorination of a saturated carbon	-1.541	-1.481
CSCC(O)CSC + C -> CCSC + CSCCO	exchange of groups with methane	0.309	0.201
CSCC(O)CSC + OO -> CSCC(O)CS(C)=O + O	oxidation of the sulfur atom with hydrogen peroxide	-2.301	-2.208
CSCC(O)CSC -> CSCC(=O)CSC + [H][H]	loss of hydrogen from the alcohol	0.631	0.261
CSCC(O)CSC + ClCl -> CSCC(O)CSCCl + Cl	chlorination of a saturated carbon	-1.173	-1.122
CSCC(O)CSC -> CSC=CCSC + O	loss of water	0.447	-0.048
CSCC(O)CSC + C -> CSC + CSCC(C)O	exchange of groups with methane	0.130	0.051
CSCC(O)CSC + ClCl -> CSCC(O)(Cl)CSC + Cl	chlorination of a saturated carbon	-1.530	-1.476
CSCC(O)C[N+](=O)[O-] -> CSCC=C[N+](=O)[O-] + O	loss of water	0.523	0.012
CSCC(O)C[N+](=O)[O-] -> CSCC(=O)C[N+](=O)[O-] + [H][H]	loss of hydrogen from the alcohol	0.841	0.435
CSCC(O)C[N+](=O)[O-] + 3 [H][H] -> CSCC(O)CN + 2 O	reduction of the nitro group with hydrogen	-4.529	-4.386
CSCC(O)C[N+](=O)[O-] + C -> CC[N+](=O)[O-] + CSCCO	exchange of groups with methane	0.237	0.112
CSCC(O)C[N+](=O)[O-] + ClCl -> CSC(Cl)C(O)C[N+](=O)[O-] + Cl	chlorination of a saturated carbon	-1.188	-1.167
CSCC(O)C[N+](=O)[O-] + OO -> CS(=O)CC(O)C[N+](=O)[O-] + O	oxidation of the sulfur atom with hydrogen peroxide	-2.314	-2.234
CSCC(O)C[N+](=O)[O-] -> CSC=CC[N+](=O)[O-] + O	loss of water	0.504	-0.022
CSCC(O)C[N+](=O)[O-] + ClCl -> O=[N+]([O-])CC(O)CSCCl + Cl	chlorination of a saturated carbon	-1.166	-1.119